**Deprotonation enthalpies of O=C(CCl)NCCl (computed, isolated molecules, 298.15 K, ±0.4 kcal/mol)**

ion formed: atom, deprotonation enthalpy (kcal/mol)
- O=C(CCl)[N-]CCl: N, 343.7
- O=C([CH-]Cl)NCCl: C, 355.9